Isomers, computed (gas phase, 298.15 K)

**C13H14FNO2 (±0.012 eV)**

isomer,relative enthalpy (eV)
C=C[C@H](C[C@H](C=C)[N+](=O)[O-])c1ccc(F)cc1,0.029
C=C[C@@H](C[C@H](C=C)[N+](=O)[O-])c1ccc(F)cc1,0.000

**C10H5F3N2O2 (±0.03 eV)**

isomer,relative enthalpy (eV)
O=[N+]([O-])c1ccc2ccc(C(F)(F)F)nc2c1,1.957
O=[N+]([O-])c1ccc2ccc(C(F)(F)F)cc2n1,1.948
O=Cc1ccc(OC(F)(F)F)c2nccnc12,0.000

**C14H20ClN2O3P (±0.013 eV)**

isomer,relative enthalpy (eV)
CN(C)[C@@]1(Cl)CC[C@H](O)c2c(P(C)C)cc([N+](=O)[O-])cc21,0.083
CN(C)[C@@]1(Cl)CC[C@@H](O)c2c(P(C)C)cc([N+](=O)[O-])cc21,0.000

**C18H31N3O3 (±0.015 eV)**

isomer,relative enthalpy (eV)
O=C(O)[C@@]12CNC[C@@]1(NC[C@@H]1CCC[C@H]3CNCC[C@@H]31)CCCO2,0.293
O=C(O)[C@@]12CNC[C@@]1(NC[C@H]1CCC[C@@H]3CNCC[C@H]31)CCCO2,0.133
O=C(O)[C@@]12CNC[C@]1(NC[C@@H]1CCC[C@@H]3CNCC[C@@H]31)CCCO2,0.035
O=C(O)[C@@]12CNC[C@@]1(NC[C@@H]1CCC[C@H]3CNCC[C@H]31)CCCO2,0.000

**C6H6ClF3O2 (±0.02 eV)**

isomer,relative enthalpy (eV)
C=C[C@@H](O/C=C\Cl)OC(F)(F)F,1.421
C=CO[C@@H](Cl)/C=C\OC(F)(F)F,1.413
C=CO[C@@H](/C=C/Cl)OC(F)(F)F,1.378
O=C(/C=C/CCl)COC(F)(F)F,0.578
O=C(CCl)CCC(=O)C(F)(F)F,0.142
O=C(/C=C(\O)C(F)(F)F)CCCl,0.010
O=C1[C@@H](Cl)CC[C@H]1OC(F)(F)F,0.000

**C9H11N3O (±0.01 eV)**

isomer,relative enthalpy (eV)
O/N=C\c1cc2c(cn1)CNCC2,0.029
O/N=C/c1cc2c(cn1)CNCC2,0.000